Computed bond lengths and angles (gas phase, atoms numbered as in the SMILES, hydrogens last):

CCO[C@@H]1CCN[C@@H](/C=N/O)[C@H]1B(O)O

bond: length (Å)
C1-C2: 1.517
C2-O3: 1.419
O3-C4: 1.422
C4-C5: 1.522
C5-C6: 1.521
C6-N7: 1.471
N7-C8: 1.476
C8-C9: 1.494
C9=N10: 1.273
N10-O11: 1.401
C8-C12: 1.536
C12-B13: 1.591
B13-O14: 1.364
B13-O15: 1.358
C12-C4: 1.541

angle: value (degrees)
C1-C2-O3: 112.2
C2-O3-C4: 114.1
O3-C4-C5: 106.6
O3-C4-C12: 111.5
C5-C4-C12: 110.4
C4-C5-C6: 111.3
C5-C6-N7: 109.8
C6-N7-C8: 110.2
N7-C8-C9: 109.1
N7-C8-C12: 108.0
C9-C8-C12: 111.7
C8-C9-N10: 118.7
C9-N10-O11: 110.7
C8-C12-B13: 113.3

CCO[C@@H]1CCN[C@H](C[C@@H](C(N)=O)[C@H]2CO2)N1

bond: length (Å)
C1-C2: 1.517
C2-O3: 1.420
O3-C4: 1.422
C4-C5: 1.518
C5-C6: 1.535
C6-N7: 1.471
N7-C8: 1.447
C8-C9: 1.518
C9-C10: 1.521
C10-C11: 1.529
C11-N12: 1.355
C11=O13: 1.218
C10-C14: 1.506
C14-C15: 1.460
C15-O16: 1.434
C8-N17: 1.468
N17-C4: 1.452
O16-C14: 1.435

angle: value (degrees)
C1-C2-O3: 112.8
C2-O3-C4: 114.5
O3-C4-C5: 105.5
O3-C4-N17: 111.3
C5-C4-N17: 112.1
C4-C5-C6: 109.8
C5-C6-N7: 112.7
C6-N7-C8: 111.1
N7-C8-C9: 110.7
N7-C8-N17: 110.0
C9-C8-N17: 109.1
C8-C9-C10: 112.0
C9-C10-C11: 111.1
C9-C10-C14: 110.9